Calculated reaction thermochemistry (isolated molecules, 298.15 K, ±0.5 kcal/mol)

reaction: type | ΔH (kcal/mol) | Gibbs energy of reaction (kcal/mol)
O=CCO[N+](=O)[O-] + C#N -> N#CC(O)CO[N+](=O)[O-]: addition of hydrogen cyanide to the carbonyl group | -13.4 | -2.4
O=C=CC=CCF + C -> C=C=O + CC=CCF: exchange of groups with methane | 4.2 | 2.9
CCNCO + ClCl -> CC(Cl)NCO + Cl: chlorination of a saturated carbon | -35.7 | -34.8
CPC#N + O -> CPC(N)=O: addition of water to the C≡N bond | -13.7 | -3.1
C=CCN=CC=O + O -> CC(O)CN=CC=O: addition of water to the C=C bond | -14.8 | -3.3
C#CC1COC(O)C1 + ClCl -> C#CC1COC(O)C1Cl + Cl: chlorination of a saturated carbon | -27.9 | -27.0
C#CC(O)C=CC=O + Br -> C#CC(O)CC(Br)C=O: addition of hydrogen bromide to the C=C bond | -15.6 | -4.9
CC(C)(C)C1(O)CCS1 + OO -> CC(C)(C)C1(O)CCS1=O + O: oxidation of the sulfur atom with hydrogen peroxide | -54.9 | -53.8